Conformers of C1C[C@@H]2CN[C@@H]3CC[C@H]3C[C@@H]2CN1 (calculated, isolated molecules, atoms numbered as in the SMILES, hydrogens last, ±0.1 kcal/mol)

| conformer | shape | relative energy (kcal/mol) |
| --- | --- | --- |
| 1 | C4 on C3 axial; C10 on C11 equatorial | 0.00 |
| 2 | C4 on C3 equatorial; C10 on C11 axial | 1.42 |
| 3 | differs in other angles | 3.55 |
| 4 | differs in other angles | 4.32 |
| 5 | differs in other angles | 5.32 |